Tautomeric equilibria (computed, gas phase, 298.15 K, machine-learned potential, ±0.02 eV)

| tautomer A | tautomer B | ΔH (A to B) (eV) | ΔG (A to B) (eV) |
| --- | --- | --- | --- |
| CN(CC(F)(F)F)C(O)=CF | CN(CC(F)(F)F)C(=O)CF | -0.981 | -1.004 |